Electron affinities of radicals (computed, gas phase, 298.15 K, from a machine-learned potential, ±2 kJ/mol):

{"radical": "[C]#CC1CCN(C#N)C1", "anion": "[C-]#CC1CCN(C#N)C1", "electron_affinity_kj_per_mol": 331.5}
{"radical": "COc1ccccc1S([NH])(=O)=O", "anion": "COc1ccccc1S([NH-])(=O)=O", "electron_affinity_kj_per_mol": 319.8}
{"radical": "[O]C=CC=NCO", "anion": "[O-]C=CC=NCO", "electron_affinity_kj_per_mol": 267.6}
{"radical": "[O]CN=CC=CO", "anion": "[O-]CN=CC=CO", "electron_affinity_kj_per_mol": 250.5}
{"radical": "[NH]c1ccc(F)cc1", "anion": "[NH-]c1ccc(F)cc1", "electron_affinity_kj_per_mol": 158.6}
{"radical": "[CH2]C(=O)c1cc(C(=O)O)nc(Cl)n1", "anion": "[CH2-]C(=O)c1cc(C(=O)O)nc(Cl)n1", "electron_affinity_kj_per_mol": 278.6}
{"radical": "CC(=O)c1cc(C([O])=O)nc(Cl)n1", "anion": "CC(=O)c1cc(C(=O)[O-])nc(Cl)n1", "electron_affinity_kj_per_mol": 407.7}
{"radical": "C[CH]C(=O)OCN(C)C", "anion": "C[CH-]C(=O)OCN(C)C", "electron_affinity_kj_per_mol": 157.4}
{"radical": "[CH2]C(=O)Nc1ccc(F)cc1", "anion": "[CH2-]C(=O)Nc1ccc(F)cc1", "electron_affinity_kj_per_mol": 193.4}
{"radical": "CC(=O)[N]c1ccc(F)cc1", "anion": "CC(=O)[N-]c1ccc(F)cc1", "electron_affinity_kj_per_mol": 265.5}